Calculated isomers of C6H7ClO4 (gas phase, 298.15 K, ±0.02 eV):

{"isomer": "CC(=O)CC(=O)OC(=O)CCl", "enthalpy_above_the_lowest_of_these_ev": 0.519}
{"isomer": "CC(=O)OC(=O)CCC(=O)Cl", "enthalpy_above_the_lowest_of_these_ev": 0.000}
{"isomer": "COC(=O)[C@@H](O)/C=C/C(=O)Cl", "enthalpy_above_the_lowest_of_these_ev": 1.091}